Conformers, computed (isolated molecules, atoms numbered as in the SMILES, hydrogens last, ±0.1 kcal/mol):

**CC[C@@H]1CC[C@H]1C(=O)OC**

| conformer | shape | relative energy (kcal/mol) |
| --- | --- | --- |
| 1 | C1-C2-C3-C4 171°; C5-C6-C7-O8 44°; C6-C7-O9-C10 -178° | 0.00 |
| 2 | C1-C2-C3-C4 -68°; C5-C6-C7-O8 41°; C6-C7-O9-C10 -178° | 0.42 |
| 3 | C1-C2-C3-C4 -67°; C5-C6-C7-O8 48°; C6-C7-O9-C10 -180° | 0.44 |
| 4 | C1-C2-C3-C4 171°; C5-C6-C7-O8 -125°; C6-C7-O9-C10 -180° | 0.86 |

**C[C@@H](Br)CC(N)=O**

| conformer | shape | relative energy (kcal/mol) |
| --- | --- | --- |
| 1 | C1-C2-C4-C5 172°; C2-C4-C5-N6 126°; C4-C5-N6-H14 -19° | 0.00 |
| 2 | C1-C2-C4-C5 67°; C2-C4-C5-N6 -155°; C4-C5-N6-H14 -6° | 0.12 |
| 3 | C1-C2-C4-C5 -47°; C2-C4-C5-N6 -84°; C4-C5-N6-H14 17° | 0.62 |
| 4 | C1-C2-C4-C5 65°; C2-C4-C5-N6 88°; C4-C5-N6-H14 14° | 1.45 |

15
C[C@@H](Br)CC(N)=O conformer 1, 0.00 kcal/mol
C 1.0065 -1.5169 -1.3187
C -0.0909 -0.6353 -0.7699
Br -1.4118 -1.7554 0.1584
C 0.4153 0.4163 0.1963
C -0.6856 1.3886 0.5721
N -0.9018 1.5536 1.9045
O -1.2964 2.0055 -0.2773
H 0.6022 -2.2704 -1.9896
H 1.7174 -0.9017 -1.8729
H 1.5373 -2.0209 -0.5125
H -0.6634 -0.1561 -1.5590
H 0.8678 -0.0574 1.0676
H 1.1863 0.9984 -0.3143
H -0.5741 0.8596 2.5494
H -1.7090 2.0921 2.1660

15
C[C@@H](Br)CC(N)=O conformer 2, 0.12 kcal/mol
C 1.8166 -0.2076 0.4132
C 0.8579 0.9329 0.1575
Br 1.7351 2.2747 -0.9719
C -0.4196 0.5032 -0.5363
C -1.2630 -0.3765 0.3699
N -2.1084 -1.2214 -0.2765
O -1.1955 -0.3240 1.5824
H 2.0776 -0.7065 -0.5196
H 2.7308 0.1511 0.8791
H 1.3425 -0.9247 1.0833
H 0.6222 1.4593 1.0762
H -0.1849 -0.0136 -1.4682
H -1.0196 1.3782 -0.7909
H -2.2182 -1.1908 -1.2711
H -2.7735 -1.7345 0.2728

15
C[C@@H](Br)CC(N)=O conformer 3, 0.62 kcal/mol
C -0.8816 -1.1004 -1.0796
C -1.1812 0.0177 -0.1073
Br -1.5274 -0.7459 1.6773
C -0.0971 1.0869 -0.0318
C 1.3100 0.5298 0.0901
N 1.7100 0.2081 1.3490
O 2.0312 0.4026 -0.8810
H -0.7040 -0.6732 -2.0673
H -1.7145 -1.7964 -1.1359
H 0.0136 -1.6455 -0.7868
H -2.1277 0.4954 -0.3420
H -0.3157 1.7794 0.7798
H -0.1188 1.6346 -0.9737
H 1.0254 0.0979 2.0753
H 2.5778 -0.2908 1.4340

15
C[C@@H](Br)CC(N)=O conformer 4, 1.45 kcal/mol
C -1.6000 -0.4526 -0.8564
C -0.5114 0.5923 -0.7613
Br -1.2493 2.3413 -1.2567
C 0.1028 0.7171 0.6285
C 0.8242 -0.5646 1.0033
N 2.1282 -0.6240 0.6137
O 0.2683 -1.4931 1.5546
H -2.0087 -0.4919 -1.8628
H -1.1921 -1.4287 -0.5946
H -2.4041 -0.2247 -0.1589
H 0.2639 0.4209 -1.5042
H 0.7864 1.5651 0.6511
H -0.6844 0.8830 1.3608
H 2.6166 0.1925 0.3019
H 2.6596 -1.4326 0.8811

**CNc1cc(F)c(N(CCl)CNO)[nH]1**

| conformer | shape | relative energy (kcal/mol) |
| --- | --- | --- |
| 1 | C1-N2-C3-C4 4°; C5-C7-N8-C9 123°; C7-N8-C9-Cl10 76°; C7-N8-C11-N12 109°; N8-C11-N12-O13 61° | 0.00 |
| 2 | C1-N2-C3-C4 147°; C5-C7-N8-C9 79°; C7-N8-C9-Cl10 69°; C7-N8-C11-N12 -107°; N8-C11-N12-O13 69°; hydrogen bond N14-H···O13 2.15 Å | 0.98 |
| 3 | C1-N2-C3-C4 -2°; C5-C7-N8-C9 118°; C7-N8-C9-Cl10 74°; C7-N8-C11-N12 142°; N8-C11-N12-O13 -176° | 1.62 |
| 4 | C1-N2-C3-C4 -1°; C5-C7-N8-C9 8°; C7-N8-C9-Cl10 75°; C7-N8-C11-N12 76°; N8-C11-N12-O13 77° | 2.52 |

**C=C[C@@H](F)O/C=C/c1ccc(C)cc1**

| conformer | shape | relative energy (kcal/mol) |
| --- | --- | --- |
| 1 | C1-C2-C3-F4 7°; C2-C3-O5-C6 165°; C3-O5-C6-C7 13°; C6-C7-C8-C9 25° | 0.00 |
| 2 | C1-C2-C3-F4 114°; C2-C3-O5-C6 171°; C3-O5-C6-C7 -169°; C6-C7-C8-C9 -160° | 0.09 |
| 3 | C1-C2-C3-F4 113°; C2-C3-O5-C6 172°; C3-O5-C6-C7 -177°; C6-C7-C8-C9 -4° | 0.17 |
| 4 | C1-C2-C3-F4 6°; C2-C3-O5-C6 168°; C3-O5-C6-C7 -175°; C6-C7-C8-C9 -159° | 0.41 |
| 5 | C1-C2-C3-F4 -132°; C2-C3-O5-C6 169°; C3-O5-C6-C7 176°; C6-C7-C8-C9 -178° | 0.54 |

**C[Si](C)(C)[C@@H]1CC[C@@H]([C@@H]2CO2)C1**

| conformer | shape | relative energy (kcal/mol) |
| --- | --- | --- |
| 1 | C1-Si2-C5-C6 65°; C7-C8-C9-C10 -96° | 0.00 |
| 2 | C1-Si2-C5-C6 61°; C7-C8-C9-C10 -95° | 0.05 |
| 3 | C1-Si2-C5-C6 -175°; C7-C8-C9-C10 143° | 0.05 |
| 4 | C1-Si2-C5-C6 -61°; C7-C8-C9-C10 147° | 0.07 |
| 5 | C1-Si2-C5-C6 63°; C7-C8-C9-C10 21° | 0.36 |

**C[Si](C)(C)[C@@H]1CC[C@@H]([C@H]2CO2)C1**

| conformer | shape | relative energy (kcal/mol) |
| --- | --- | --- |
| 1 | C1-Si2-C5-C6 -64°; C7-C8-C9-C10 -144° | 0.00 |
| 2 | C1-Si2-C5-C6 179°; C7-C8-C9-C10 -21° | 0.03 |
| 3 | C1-Si2-C5-C6 178°; C7-C8-C9-C10 93° | 0.08 |
| 4 | C1-Si2-C5-C6 177°; C7-C8-C9-C10 -142° | 0.20 |
| 5 | C1-Si2-C5-C6 55°; C7-C8-C9-C10 97° | 0.38 |